**Computed conformers (isolated molecules, atoms numbered as in the SMILES, hydrogens last, ±0.4 kJ/mol)**

N=C(Cc1ccc(Cl)cc1)[N+](=O)[O-]:

conformer: shape | energy above the lowest (kJ/mol)
1: N1-C2-C3-C4 -103°; C2-C3-C4-C5 69°; N1-C2-N11-O12 -174°; hydrogen bond N1-H···O13 2.16 Å | 0.00
2: N1-C2-C3-C4 1°; C2-C3-C4-C5 -88°; N1-C2-N11-O12 -1°; hydrogen bond N1-H···O12 2.15 Å | 4.95
3: N1-C2-C3-C4 5°; C2-C3-C4-C5 82°; N1-C2-N11-O12 -27° | 16.06

N=C(Cc1ccc(F)cc1)C(F)(F)F:

1: N1-C2-C3-C4 -2°; C2-C3-C4-C5 -90°; N1-C2-C11-F12 120° | 0.00
2: N1-C2-C3-C4 92°; C2-C3-C4-C5 117°; N1-C2-C11-F12 116° | 1.08
3: N1-C2-C3-C4 118°; C2-C3-C4-C5 -68°; N1-C2-C11-F12 23° | 9.99